## Geometry and vibrations, calculated (isolated molecules, Å, at the energy minimum)

### CC/N=C(\CCC(C)=O)OC, C8H15NO2

Harmonic vibrations (cm^-1): 26, 41, 60, 77, 132, 141, 173, 215, 217, 222, 270, 282, 327, 409, 460, 478, 510, 580, 620, 631, 757, 775, 818, 858, 940, 952, 992, 1026, 1066, 1089, 1100, 1140, 1175, 1186, 1198, 1215, 1229, 1261, 1299, 1324, 1368, 1378, 1386, 1410, 1414, 1459, 1469, 1474, 1478, 1486, 1488, 1497, 1509, 1512, 1537, 1738, 1775, 3018, 3036, 3039, 3042, 3055, 3057, 3077, 3106, 3113, 3120, 3126, 3132, 3135, 3162, 3164
Zero-point energy: 592 kJ/mol
Entropy at 298.15 K (vibrations below 60 cm^-1 counted as 60): 475.8 J/(mol K)
Rotational constants (GHz): 1.419, 0.777, 0.629

26
CC/N=C(\CCC(C)=O)OC C8H15NO2
H 1.772 1.725 -1.438
H 0.448 0.335 2.839
C -1.511 -0.928 -1.200
C 0.686 1.263 2.310
H 0.098 -2.323 -1.028
N 1.260 1.026 0.995
C -0.555 2.134 2.193
H -0.904 -1.256 -3.201
C 0.015 -1.138 0.790
H 1.441 1.778 2.902
H -1.288 -2.656 -0.009
C -1.813 -1.363 -2.608
O 1.417 -0.241 -0.885
H -2.600 -0.748 -3.032
C -0.641 -1.855 -0.379
H -0.305 3.074 1.703
H -0.754 -0.731 1.441
C 0.924 -0.013 0.357
H 0.600 -1.850 1.375
H -1.318 1.638 1.593
H 3.159 0.877 -0.747
H 2.577 0.433 -2.380
H -2.095 -2.416 -2.635
H -0.967 2.354 3.177
O -1.935 0.110 -0.741
C 2.288 0.769 -1.389

### CCOc1c([N+](=O)[O-])oc(OC(F)(F)F)c1[N+](=O)[O-], C7H5F3N2O7

Harmonic vibrations (cm^-1): 26, 32, 43, 47, 55, 65, 86, 99, 133, 152, 187, 205, 243, 276, 285, 304, 331, 360, 376, 408, 458, 511, 540, 576, 621, 631, 651, 706, 734, 758, 763, 792, 805, 828, 835, 883, 912, 962, 1057, 1143, 1153, 1181, 1205, 1217, 1251, 1267, 1312, 1338, 1340, 1366, 1403, 1424, 1431, 1466, 1492, 1510, 1519, 1589, 1596, 1635, 1691, 3053, 3057, 3106, 3140, 3148
Zero-point energy: 381 kJ/mol
Entropy at 298.15 K (vibrations below 60 cm^-1 counted as 60): 574.2 J/(mol K)
Rotational constants (GHz): 0.540, 0.286, 0.206

24
CCOc1c([N+](=O)[O-])oc(OC(F)(F)F)c1[N+](=O)[O-] C7H5F3N2O7
F -0.565 -3.520 1.170
O 1.783 -0.394 1.866
C 1.815 1.269 -0.951
C 2.788 2.414 -0.897
C -1.521 -0.997 0.831
H 1.365 1.164 -1.938
H 2.277 0.330 -0.648
C -0.331 -0.377 1.059
C -1.344 0.542 -0.673
F -2.550 -4.088 1.780
O -1.042 2.097 -2.266
H 2.298 3.342 -1.181
C -1.857 -3.268 1.035
N -1.835 1.301 -1.778
O -2.982 1.101 -2.139
O -2.163 -1.991 1.454
H 3.610 2.227 -1.586
H 3.193 2.519 0.107
O 0.758 1.573 -0.006
C -0.202 0.657 0.067
N 0.623 -0.714 2.080
O -2.148 -0.452 -0.218
O 0.206 -1.295 3.069
F -2.176 -3.440 -0.238

### CC(=O)C[C@H]1NC(=O)[C@H]1c1ccc([N+](=O)[O-])cc1, C12H12N2O4

Harmonic vibrations (cm^-1): 24, 34, 38, 57, 66, 83, 106, 107, 116, 165, 208, 273, 297, 326, 351, 397, 417, 453, 474, 486, 521, 523, 543, 598, 634, 641, 704, 725, 746, 776, 812, 847, 853, 856, 869, 884, 930, 963, 985, 988, 1002, 1005, 1037, 1071, 1122, 1125, 1134, 1156, 1192, 1200, 1204, 1216, 1241, 1282, 1321, 1342, 1348, 1355, 1386, 1391, 1402, 1423, 1443, 1448, 1474, 1486, 1537, 1584, 1650, 1653, 1768, 1849, 3032, 3046, 3069, 3082, 3091, 3116, 3167, 3178, 3201, 3234, 3235, 3628
Zero-point energy: 603 kJ/mol
Entropy at 298.15 K (vibrations below 60 cm^-1 counted as 60): 554.4 J/(mol K)
Rotational constants (GHz): 0.672, 0.226, 0.190

30
CC(=O)C[C@H]1NC(=O)[C@H]1c1ccc([N+](=O)[O-])cc1 C12H12N2O4
C 1.910 2.567 -2.412
H 1.696 0.317 -0.834
C -0.392 -0.879 1.041
H -2.230 0.197 1.306
C -1.857 -2.558 -0.595
C -0.514 -2.835 -0.385
C 0.210 -1.990 0.441
O 2.253 3.319 -0.176
C 1.842 2.449 -0.915
H 1.257 -2.193 0.624
H 1.013 -0.513 2.615
H 0.693 3.124 1.896
H 0.172 1.157 -0.676
C 0.439 0.045 1.875
H 0.925 2.404 -2.848
H 2.286 3.546 -2.693
O -3.814 -3.180 -1.642
H -3.541 -1.311 -0.182
C -0.256 1.265 2.515
O -2.045 -4.382 -1.991
N 0.564 2.127 1.850
C 1.220 1.182 -0.364
O -1.165 1.420 3.287
C -2.491 -1.479 -0.002
H 2.374 1.077 1.447
H 2.569 1.793 -2.808
N -2.632 -3.441 -1.475
H -0.065 -3.694 -0.858
C -1.748 -0.639 0.820
C 1.329 1.106 1.140